Heats of reaction, computed (gas phase, 298.15 K, from a machine-learned potential, ±0.8 kcal/mol):

| reaction | ΔH (kcal/mol) | Gibbs energy of reaction (kcal/mol) |
| --- | --- | --- |
| COC(=O)c1cc(Br)c(C2CC2)o1 + ClCl (chlorine) → COC(=O)c1cc(Br)c(C2CC2Cl)o1 + Cl (hydrogen chloride) | -27.4 | -26.6 |
| COC(=O)c1cc(Br)c(C2CC2)o1 + ClCl (chlorine) → COC(=O)c1oc(C2CC2)c(Br)c1Cl + Cl (hydrogen chloride) | -22.7 | -21.7 |
| COC(=O)c1cc(C(C)(C)C)oc1S + C (methane) → COC=O (methyl formate) + Cc1cc(C(C)(C)C)oc1S | 11.4 | 8.4 |
| COC(=O)c1cc(C(C)(C)C)oc1S + C (methane) → CC(C)C (isobutane) + COC(=O)c1cc(C)oc1S | 4.9 | 2.6 |
| COC(=O)c1cc(C2CC2)c(C(C)=O)o1 + [H][H] (hydrogen) → CCCc1cc(C(=O)OC)oc1C(C)=O | -35.8 | -28.2 |
| COC(=O)c1cc(C2CC2)c(C(C)=O)o1 + C (methane) → CC(=O)c1oc(C)cc1C1CC1 + COC=O (methyl formate) | 6.9 | 4.9 |
| COC(=O)c1cc(C=O)c(C)o1 + [H][H] (hydrogen) → COC(=O)c1cc(CO)c(C)o1 | -13.9 | -5.6 |
| COC(=O)c1cc(C=O)c(C)o1 + ClCl (chlorine) → COC(=O)c1oc(C)c(C=O)c1Cl + Cl (hydrogen chloride) | -24.2 | -23.9 |
| COC(=O)c1cc(C=O)co1 + ClCl (chlorine) → O=Cc1coc(C(=O)OCCl)c1 + Cl (hydrogen chloride) | -27.4 | -26.4 |
| COC(=O)c1cc(C=O)co1 + OO (hydrogen peroxide) → COC(=O)c1cc(C(=O)O)co1 + O (water) | -87.7 | -86.3 |
| COC(=O)c1cc(CN)c(SC)o1 + ClCl (chlorine) → CSc1oc(C(=O)OCCl)cc1CN + Cl (hydrogen chloride) | -28.2 | -27.2 |
| COC(=O)c1cc(CN)c(SC)o1 + O[N+](=O)[O-] (nitric acid) → COC(=O)c1oc(SC)c(CN)c1[N+](=O)[O-] + O (water) | -22.1 | -20.3 |
| COC(=O)c1cc(OC(C)=O)c(S)o1 + ClCl (chlorine) → COC(=O)c1cc(OC(=O)CCl)c(S)o1 + Cl (hydrogen chloride) | -21.9 | -21.0 |
| COC(=O)c1cc(OC(C)=O)c(S)o1 + C (methane) → CC(=O)Oc1cc(C)oc1S + COC=O (methyl formate) | 5.3 | 2.8 |
| COC(=O)c1cc(S)co1 + ClCl (chlorine) → COC(=O)c1occ(S)c1Cl + Cl (hydrogen chloride) | -24.8 | -24.3 |
| COC(=O)c1cc(S)co1 + ClCl (chlorine) → O=C(OCCl)c1cc(S)co1 + Cl (hydrogen chloride) | -27.8 | -26.9 |